## Bond strengths of NCSCN, computed (isolated molecules, 298.15 K, machine-learned potential, ±0.4 kcal/mol)

bond: radicals formed; bond dissociation enthalpy (kcal/mol)
C-S: [CH2]N + NC[S]; 68.1
C-N: amino radical ([NH2]) + [CH2]SCN; 79.4
C-H: N[CH]SCN + hydrogen atom ([H]); 90.2
N-H: [NH]CSCN + hydrogen atom ([H]); 101.5